Geometry and vibrations of COCCC[C@H](Cl)c1ccc(C(F)(F)F)cc1, C12H14ClF3O, computed (gas phase, Å, at the energy minimum)

Vibrational wavenumbers, cm⁻¹: 5, 25, 28, 43, 53, 98, 115, 136, 167, 183, 194, 243, 268, 278, 300, 353, 396, 409, 415, 426, 449, 527, 557, 585, 610, 635, 657, 686, 755, 776, 788, 851, 855, 862, 905, 940, 975, 992, 999, 1037, 1059, 1091, 1111, 1121, 1132, 1172, 1178, 1187, 1189, 1204, 1207, 1233, 1238, 1252, 1286, 1297, 1336, 1340, 1358, 1359, 1392, 1398, 1430, 1452, 1474, 1483, 1486, 1500, 1515, 1538, 1559, 1631, 1669, 2978, 2994, 3015, 3047, 3050, 3057, 3091, 3105, 3112, 3141, 3182, 3192, 3208, 3215
Zero-point energy: 152.7 kcal/mol
Entropy at 298.15 K (vibrations below 60 cm^-1 counted as 60): 558.0 J/(mol K)
Rotational constants (GHz): 0.838, 0.164, 0.149

31
C12H14ClF3O
C 1.475 -1.984 -3.648
O 1.479 -0.766 -2.940
C 0.510 0.130 -3.443
C 0.590 1.424 -2.662
C 0.506 1.229 -1.153
C -0.701 0.432 -0.681
Cl -2.225 1.243 -1.206
C -0.705 0.240 0.810
C -0.917 1.313 1.675
C -0.861 1.130 3.049
C -0.588 -0.133 3.566
C -0.570 -0.355 5.048
F 0.366 -1.242 5.407
F -1.742 -0.833 5.492
F -0.330 0.773 5.724
C -0.377 -1.210 2.714
C -0.437 -1.019 1.339
H 1.709 -1.826 -4.705
H 0.500 -2.478 -3.578
H 2.233 -2.622 -3.205
H 0.689 0.320 -4.507
H -0.489 -0.317 -3.358
H -0.216 2.077 -3.001
H 1.533 1.921 -2.893
H 1.387 0.686 -0.808
H 0.503 2.199 -0.654
H -0.719 -0.542 -1.165
H -1.143 2.290 1.271
H -1.026 1.962 3.717
H -0.165 -2.188 3.122
H -0.270 -1.855 0.673